Calculated electron affinities of radicals (gas phase, 298.15 K, ±0.02 eV)

radical: anion | electron affinity (eV)
NC1(N[O])CCCCS1: NC1(N[O-])CCCCS1 | 1.042
C1=N[N]CC1: C1=N[N-]CC1 | 1.089
CNc1nonc1N[NH]: CNc1nonc1N[NH-] | 1.313
C=CCC(O)C[NH]: C=CCC(O)C[NH-] | 1.431
CNc1nonc1[N]N: CNc1nonc1[N-]N | 1.593
C=C(C)C(C)=C[O]: C=C(C)C(C)=C[O-] | 1.859
CC(C)NC(=O)[N]S: CC(C)NC(=O)[N-]S | 2.056
CC(C)NC(=O)N[S]: CC(C)NC(=O)N[S-] | 2.071
C=CC([O])COC: C=CC([O-])COC | 2.162
CC(C)CC=C[S]: CC(C)CC=C[S-] | 2.178
C[N]c1nonc1NN: C[N-]c1nonc1NN | 2.280
C=CCC([O])CN: C=CCC([O-])CN | 2.332
[O]c1cnc(O)cn1: [O-]c1cnc(O)cn1 | 2.663
CC(C)[N]C(=O)NS: CC(C)[N-]C(=O)NS | 2.795
[C]#CCC1CCC1: [C-]#CCC1CCC1 | 2.931
[O]c1cc(Br)no1: [O-]c1cc(Br)no1 | 3.125
[C]#CCC1CCN=N1: [C-]#CCC1CCN=N1 | 3.181